Computed reaction enthalpies from bond strengths (isolated molecules, 298.15 K, bond dissociation enthalpies in kJ/mol, from a machine-learned potential, ±3 kJ/mol):

C#CCCN(C=O)Cc1ccc(N)cc1 + hydrogen, [H][H] -> ethylacetylene, C#CCC + Nc1ccc(CNC=O)cc1; broken C-N in C#CCCN(C=O)Cc1ccc(N)cc1 399.8, H-H in hydrogen, [H][H] 435.4; formed C-H in ethylacetylene, C#CCC 428.2, N-H in Nc1ccc(CNC=O)cc1 455.2; ΔH 835.2 - 883.4 = -48.2 kJ/mol